Conformers (calculated, isolated molecules, atoms numbered as in the SMILES, hydrogens last, ±0.4 kJ/mol)

COC(=O)c1cccc(C(=O)OCSC)c1:

conformer,shape,energy above the lowest (kJ/mol)
1,C1-O2-C3-O4 0°; O2-C3-C5-C6 3°; C8-C9-C10-O11 3°; C9-C10-O12-C13 -175°; C10-O12-C13-S14 84°,0.0
2,C1-O2-C3-O4 0°; O2-C3-C5-C6 178°; C8-C9-C10-O11 174°; C9-C10-O12-C13 178°; C10-O12-C13-S14 -102°,0.8
3,C1-O2-C3-O4 0°; O2-C3-C5-C6 1°; C8-C9-C10-O11 -177°; C9-C10-O12-C13 -180°; C10-O12-C13-S14 99°,2.3
4,C1-O2-C3-O4 0°; O2-C3-C5-C6 179°; C8-C9-C10-O11 -1°; C9-C10-O12-C13 -179°; C10-O12-C13-S14 178°,2.6
5,C1-O2-C3-O4 0°; O2-C3-C5-C6 3°; C8-C9-C10-O11 -179°; C9-C10-O12-C13 -180°; C10-O12-C13-S14 177°,5.2

CP(C)NC(=O)c1nnn[nH]1:

conformer,shape,energy above the lowest (kJ/mol)
1,C1-P2-N4-C5 -51°; P2-N4-C5-O6 0°; N4-C5-C7-N8 0°,0.0
2,C1-P2-N4-C5 -178°; P2-N4-C5-O6 -5°; N4-C5-C7-N8 1°,6.9
3,C1-P2-N4-C5 102°; P2-N4-C5-O6 163°; N4-C5-C7-N8 -15°,19.7
4,C1-P2-N4-C5 -53°; P2-N4-C5-O6 -180°; N4-C5-C7-N8 0°,27.2

NS(=O)(=O)[C@]1(C(=O)O)C[C@@H](O)CN1:

conformer,shape,energy above the lowest (kJ/mol)
1,H14-N1-S2-O3 -164°; N1-S2-C5-C6 58°; S2-C5-C6-O7 -52°; C5-C6-O8-H16 -1°; C9-C10-O11-H20 -66°; hydrogen bond N1-H···O7 2.12 Å; hydrogen bond O8-H···N13 1.89 Å,0.0
2,H14-N1-S2-O3 41°; N1-S2-C5-C6 64°; S2-C5-C6-O7 -46°; C5-C6-O8-H16 -4°; C9-C10-O11-H20 -63°; hydrogen bond N1-H···O7 2.21 Å; hydrogen bond O8-H···N13 1.92 Å,4.1
3,H14-N1-S2-O3 41°; N1-S2-C5-C6 64°; S2-C5-C6-O7 -46°; C5-C6-O8-H16 -3°; C9-C10-O11-H20 178°; hydrogen bond N1-H···O7 2.22 Å; hydrogen bond O8-H···N13 1.92 Å,4.9
4,H14-N1-S2-O3 -35°; N1-S2-C5-C6 -58°; S2-C5-C6-O7 8°; C5-C6-O8-H16 -2°; C9-C10-O11-H20 165°; hydrogen bond N1-H···O7 2.24 Å; hydrogen bond O8-H···O11 1.85 Å,8.3
5,H14-N1-S2-O3 -167°; N1-S2-C5-C6 58°; S2-C5-C6-O7 -37°; C5-C6-O8-H16 176°; C9-C10-O11-H20 68°; hydrogen bond N1-H···O7 2.15 Å,12.4

CNC[C@]12CC[C@H](C(C)=O)[C@H](OCc3cc(N)ncn3)[C@H]1CCO2:

conformer,shape,energy above the lowest (kJ/mol)
1,C1-N2-C3-C4 -173°; N2-C3-C4-C5 -64°; C6-C7-C8-C9 -18°; C7-C11-O12-C13 164°; C11-O12-C13-C14 -71°,0.0
2,C1-N2-C3-C4 97°; N2-C3-C4-C5 -66°; C6-C7-C8-C9 85°; C7-C11-O12-C13 62°; C11-O12-C13-C14 -98°; C3 on C4 equatorial; O24 on C4 axial; C8 on C7 axial; O12 on C11 equatorial; C22 on C21 equatorial,2.8
3,C1-N2-C3-C4 -177°; N2-C3-C4-C5 -61°; C6-C7-C8-C9 164°; C7-C11-O12-C13 93°; C11-O12-C13-C14 163°; C3 on C4 axial; O24 on C4 equatorial; C8 on C7 equatorial; O12 on C11 axial; C22 on C21 axial,3.5
4,C1-N2-C3-C4 178°; N2-C3-C4-C5 -159°; C6-C7-C8-C9 168°; C7-C11-O12-C13 81°; C11-O12-C13-C14 71°; C3 on C4 equatorial; O24 on C4 axial; C8 on C7 axial; O12 on C11 equatorial; C22 on C21 equatorial,9.4
5,C1-N2-C3-C4 -170°; N2-C3-C4-C5 70°; C6-C7-C8-C9 -179°; C7-C11-O12-C13 102°; C11-O12-C13-C14 -69°; C3 on C4 equatorial; O24 on C4 axial; C8 on C7 axial; O12 on C11 equatorial; C22 on C21 equatorial,14.6

CNC[C@]12CC[C@H](C(C)=O)[C@H](OCc3cc(N)ncn3)[C@@H]1CCO2:

conformer,shape,energy above the lowest (kJ/mol)
1,C1-N2-C3-C4 -173°; N2-C3-C4-C5 -65°; C6-C7-C8-C9 -29°; C7-C11-O12-C13 106°; C11-O12-C13-C14 175°; C3 on C4 axial; O24 on C4 equatorial; C8 on C7 equatorial; O12 on C11 axial; C22 on C21 equatorial,0.0
2,C1-N2-C3-C4 -175°; N2-C3-C4-C5 -64°; C6-C7-C8-C9 -179°; C7-C11-O12-C13 146°; C11-O12-C13-C14 165°; C3 on C4 axial; O24 on C4 equatorial; C8 on C7 equatorial; O12 on C11 axial; C22 on C21 equatorial,1.1
3,C1-N2-C3-C4 -174°; N2-C3-C4-C5 -61°; C6-C7-C8-C9 -29°; C7-C11-O12-C13 88°; C11-O12-C13-C14 79°; C3 on C4 axial; O24 on C4 equatorial; C8 on C7 equatorial; O12 on C11 axial; C22 on C21 equatorial,11.4
4,C1-N2-C3-C4 -75°; N2-C3-C4-C5 -46°; C6-C7-C8-C9 -16°; C7-C11-O12-C13 116°; C11-O12-C13-C14 72°; C3 on C4 axial; O24 on C4 equatorial; C8 on C7 equatorial; O12 on C11 axial; C22 on C21 equatorial,12.8
5,C1-N2-C3-C4 -61°; N2-C3-C4-C5 -52°; C6-C7-C8-C9 -18°; C7-C11-O12-C13 130°; C11-O12-C13-C14 169°; C3 on C4 axial; O24 on C4 equatorial; C8 on C7 equatorial; O12 on C11 axial; C22 on C21 equatorial,13.4

CNC[C@]12CC[C@H](C(C)=O)[C@@H](OCc3cc(N)ncn3)[C@H]1CCO2:

conformer,shape,energy above the lowest (kJ/mol)
1,C1-N2-C3-C4 -175°; N2-C3-C4-C5 -55°; C6-C7-C8-C9 -60°; C7-C11-O12-C13 -141°; C11-O12-C13-C14 76°,0.0
2,C1-N2-C3-C4 -178°; N2-C3-C4-C5 -179°; C6-C7-C8-C9 153°; C7-C11-O12-C13 -82°; C11-O12-C13-C14 -69°,7.7
3,C1-N2-C3-C4 -96°; N2-C3-C4-C5 -178°; C6-C7-C8-C9 125°; C7-C11-O12-C13 -161°; C11-O12-C13-C14 -94°; C3 on C4 axial; O24 on C4 equatorial; C8 on C7 equatorial; O12 on C11 equatorial; C22 on C21 axial,10.0
4,C1-N2-C3-C4 161°; N2-C3-C4-C5 167°; C6-C7-C8-C9 125°; C7-C11-O12-C13 -158°; C11-O12-C13-C14 -175°; C3 on C4 axial; O24 on C4 equatorial; C8 on C7 equatorial; O12 on C11 equatorial; C22 on C21 axial,10.1